Conformers (calculated, isolated molecules, atoms numbered as in the SMILES, hydrogens last, machine-learned potential, ±0.004 eV)

**CC(C)(C)/C=C/C=N/OC(F)(F)F**

conformer: shape | ΔE (eV)
- 1: C1-C2-C5-C6 0°; C5-C6-C7-N8 -180°; C7-N8-O9-C10 180°; N8-O9-C10-F11 61° | 0.000
- 2: C1-C2-C5-C6 121°; C5-C6-C7-N8 23°; C7-N8-O9-C10 -179°; N8-O9-C10-F11 -180° | 0.137
- 3: C1-C2-C5-C6 0°; C5-C6-C7-N8 -1°; C7-N8-O9-C10 -180°; N8-O9-C10-F11 61° | 0.140

**CC(C)(C)/C=C\C=N\OC(F)(F)F**

- 1: C1-C2-C5-C6 120°; C5-C6-C7-N8 -179°; C7-N8-O9-C10 -179°; N8-O9-C10-F11 180° | 0.000
- 2: C1-C2-C5-C6 180°; C5-C6-C7-N8 -180°; C7-N8-O9-C10 -180°; N8-O9-C10-F11 62° | 0.005

**CC(C)(C)/C=C/C=N\Oc1ccccc1**

- 1: C1-C2-C5-C6 121°; C5-C6-C7-N8 179°; C7-N8-O9-C10 180°; N8-O9-C10-C11 180° | 0.000
- 2: C1-C2-C5-C6 2°; C5-C6-C7-N8 -179°; C7-N8-O9-C10 -176°; N8-O9-C10-C11 -172° | 0.002